**Enthalpies of homolysis (computed, isolated molecules, 298.15 K, ±0.6 kcal/mol)**

CC(=O)Oc1cccc2ccc(C3CC3)cc12:

bond: radicals formed | enthalpy of homolysis (kcal/mol)
- C-C: [CH3] (methyl radical) + O=[C]Oc1cccc2ccc(C3CC3)cc12 | 93.4
- C-O: C[C]=O (acetyl radical) + [O]c1cccc2ccc(C3CC3)cc12 | 69.0
- C-O: CC([O])=O + [c]1cccc2ccc(C3CC3)cc12 | 100.0
- C-C: CC(=O)Oc1cccc2cc[c]cc12 + [CH]1CC1 | 113.1
- C-H: [CH2]C(=O)Oc1cccc2ccc(C3CC3)cc12 + [H] (hydrogen atom) | 98.5
- C-H: CC(=O)Oc1[c]ccc2ccc(C3CC3)cc12 + [H] (hydrogen atom) | 114.6
- C-H: CC(=O)Oc1c[c]cc2ccc(C3CC3)cc12 + [H] (hydrogen atom) | 113.1
- C-H: CC(=O)Oc1cc[c]c2ccc(C3CC3)cc12 + [H] (hydrogen atom) | 113.5
- C-H: CC(=O)Oc1cccc2[c]cc(C3CC3)cc12 + [H] (hydrogen atom) | 113.0
- C-H: CC(=O)Oc1cccc2c[c]c(C3CC3)cc12 + [H] (hydrogen atom) | 112.1
- C-H: CC(=O)Oc1cccc2ccc([C]3CC3)cc12 + [H] (hydrogen atom) | 96.6
- C-H: CC(=O)Oc1cccc2ccc(C3[CH]C3)cc12 + [H] (hydrogen atom) | 108.1
- C-H: CC(=O)Oc1cccc2ccc(C3CC3)[c]c12 + [H] (hydrogen atom) | 112.6

CC(=O)Oc1cccc2ccc(C=O)cc12:

- C-C: [CH3] (methyl radical) + O=[C]Oc1cccc2ccc(C=O)cc12 | 93.5
- C-O: C[C]=O (acetyl radical) + [O]c1cccc2ccc(C=O)cc12 | 70.3
- C-O: CC([O])=O + O=Cc1ccc2ccc[c]c2c1 | 100.1
- C-C: CC(=O)Oc1cccc2cc[c]cc12 + [CH]=O (formyl radical) | 99.8
- C-H: [CH2]C(=O)Oc1cccc2ccc(C=O)cc12 + [H] (hydrogen atom) | 98.6
- C-H: CC(=O)Oc1[c]ccc2ccc(C=O)cc12 + [H] (hydrogen atom) | 113.6
- C-H: CC(=O)Oc1c[c]cc2ccc(C=O)cc12 + [H] (hydrogen atom) | 113.2
- C-H: CC(=O)Oc1cc[c]c2ccc(C=O)cc12 + [H] (hydrogen atom) | 113.9
- C-H: CC(=O)Oc1cccc2[c]cc(C=O)cc12 + [H] (hydrogen atom) | 113.3
- C-H: CC(=O)Oc1cccc2c[c]c(C=O)cc12 + [H] (hydrogen atom) | 114.2
- C-H: CC(=O)Oc1cccc2ccc([C]=O)cc12 + [H] (hydrogen atom) | 91.0
- C-H: CC(=O)Oc1cccc2ccc(C=O)[c]c12 + [H] (hydrogen atom) | 113.9

CC(=O)Oc1cccc2ccc(CN)cc12:

- C-C: [CH3] (methyl radical) + NCc1ccc2cccc(O[C]=O)c2c1 | 93.4
- C-O: C[C]=O (acetyl radical) + NCc1ccc2cccc([O])c2c1 | 69.7
- C-O: CC([O])=O + NCc1ccc2ccc[c]c2c1 | 100.2
- C-C: CC(=O)Oc1cccc2cc[c]cc12 + [CH2]N | 96.1
- C-N: [CH2]c1ccc2cccc(OC(C)=O)c2c1 + [NH2] (amino radical) | 72.6
- C-H: [CH2]C(=O)Oc1cccc2ccc(CN)cc12 + [H] (hydrogen atom) | 98.5
- C-H: CC(=O)Oc1[c]ccc2ccc(CN)cc12 + [H] (hydrogen atom) | 114.8
- C-H: CC(=O)Oc1c[c]cc2ccc(CN)cc12 + [H] (hydrogen atom) | 113.1
- C-H: CC(=O)Oc1cc[c]c2ccc(CN)cc12 + [H] (hydrogen atom) | 113.6
- C-H: CC(=O)Oc1cccc2[c]cc(CN)cc12 + [H] (hydrogen atom) | 113.0
- C-H: CC(=O)Oc1cccc2c[c]c(CN)cc12 + [H] (hydrogen atom) | 112.7
- C-H: CC(=O)Oc1cccc2ccc([CH]N)cc12 + [H] (hydrogen atom) | 78.9
- N-H: CC(=O)Oc1cccc2ccc(C[NH])cc12 + [H] (hydrogen atom) | 100.8
- C-H: CC(=O)Oc1cccc2ccc(CN)[c]c12 + [H] (hydrogen atom) | 113.2

CC(=O)Oc1cccc2ccc(CO)cc12:

- C-C: [CH3] (methyl radical) + O=[C]Oc1cccc2ccc(CO)cc12 | 94.7
- C-O: C[C]=O (acetyl radical) + [O]c1cccc2ccc(CO)cc12 | 70.0
- C-O: CC([O])=O + OCc1ccc2ccc[c]c2c1 | 100.3
- C-C: CC(=O)Oc1cccc2cc[c]cc12 + [CH2]O | 100.0
- C-O: [CH2]c1ccc2cccc(OC(C)=O)c2c1 + [OH] (hydroxyl radical) | 80.9
- C-H: [CH2]C(=O)Oc1cccc2ccc(CO)cc12 + [H] (hydrogen atom) | 98.5
- C-H: CC(=O)Oc1[c]ccc2ccc(CO)cc12 + [H] (hydrogen atom) | 114.8
- C-H: CC(=O)Oc1c[c]cc2ccc(CO)cc12 + [H] (hydrogen atom) | 113.1
- C-H: CC(=O)Oc1cc[c]c2ccc(CO)cc12 + [H] (hydrogen atom) | 113.7
- C-H: CC(=O)Oc1cccc2[c]cc(CO)cc12 + [H] (hydrogen atom) | 113.1
- C-H: CC(=O)Oc1cccc2c[c]c(CO)cc12 + [H] (hydrogen atom) | 112.8
- C-H: CC(=O)Oc1cccc2ccc([CH]O)cc12 + [H] (hydrogen atom) | 82.4
- O-H: CC(=O)Oc1cccc2ccc(C[O])cc12 + [H] (hydrogen atom) | 105.1
- C-H: CC(=O)Oc1cccc2ccc(CO)[c]c12 + [H] (hydrogen atom) | 113.2

CC(=O)Oc1cccc2ccc(F)cc12:

- C-C: [CH3] (methyl radical) + O=[C]Oc1cccc2ccc(F)cc12 | 93.4
- C-O: C[C]=O (acetyl radical) + [O]c1cccc2ccc(F)cc12 | 69.8
- C-O: CC([O])=O + Fc1ccc2ccc[c]c2c1 | 100.2
- C-F: CC(=O)Oc1cccc2cc[c]cc12 + [F] (fluorine atom) | 126.6
- C-H: [CH2]C(=O)Oc1cccc2ccc(F)cc12 + [H] (hydrogen atom) | 98.5
- C-H: CC(=O)Oc1[c]ccc2ccc(F)cc12 + [H] (hydrogen atom) | 113.6
- C-H: CC(=O)Oc1c[c]cc2ccc(F)cc12 + [H] (hydrogen atom) | 113.3
- C-H: CC(=O)Oc1cc[c]c2ccc(F)cc12 + [H] (hydrogen atom) | 113.7
- C-H: CC(=O)Oc1cccc2[c]cc(F)cc12 + [H] (hydrogen atom) | 113.6
- C-H: CC(=O)Oc1cccc2c[c]c(F)cc12 + [H] (hydrogen atom) | 115.2
- C-H: CC(=O)Oc1cccc2ccc(F)[c]c12 + [H] (hydrogen atom) | 116.0

CC(=O)Oc1cccc2ccc(N(C)C)cc12:

- C-C: [CH3] (methyl radical) + CN(C)c1ccc2cccc(O[C]=O)c2c1 | 93.1
- C-O: C[C]=O (acetyl radical) + CN(C)c1ccc2cccc([O])c2c1 | 67.8
- C-O: CC([O])=O + CN(C)c1ccc2ccc[c]c2c1 | 100.4
- C-N: CC(=O)Oc1cccc2cc[c]cc12 + C[N]C | 95.6
- C-N: C[N]c1ccc2cccc(OC(C)=O)c2c1 + [CH3] (methyl radical) | 69.1
- C-H: [CH2]C(=O)Oc1cccc2ccc(N(C)C)cc12 + [H] (hydrogen atom) | 98.7
- C-H: CC(=O)Oc1[c]ccc2ccc(N(C)C)cc12 + [H] (hydrogen atom) | 114.6
- C-H: CC(=O)Oc1c[c]cc2ccc(N(C)C)cc12 + [H] (hydrogen atom) | 113.2
- C-H: CC(=O)Oc1cc[c]c2ccc(N(C)C)cc12 + [H] (hydrogen atom) | 113.5
- C-H: CC(=O)Oc1cccc2[c]cc(N(C)C)cc12 + [H] (hydrogen atom) | 113.0
- C-H: CC(=O)Oc1cccc2c[c]c(N(C)C)cc12 + [H] (hydrogen atom) | 111.1
- C-H: [CH2]N(C)c1ccc2cccc(OC(C)=O)c2c1 + [H] (hydrogen atom) | 90.2
- C-H: CC(=O)Oc1cccc2ccc(N(C)C)[c]c12 + [H] (hydrogen atom) | 112.5